**Calculated conformers (gas phase, atoms numbered as in the SMILES, hydrogens last, from a machine-learned potential, ±0.4 kJ/mol)**

O=C(O)COC(=O)CC(F)F:

conformer,shape,energy above the lowest (kJ/mol)
1,O1-C2-O3-H12 1°; O1-C2-C4-O5 -4°; C2-C4-O5-C6 -72°; C4-O5-C6-O7 -6°; O5-C6-C8-C9 157°,0.0
2,O1-C2-O3-H12 -2°; O1-C2-C4-O5 169°; C2-C4-O5-C6 -70°; C4-O5-C6-O7 -2°; O5-C6-C8-C9 154°,5.1
3,O1-C2-O3-H12 3°; O1-C2-C4-O5 -168°; C2-C4-O5-C6 70°; C4-O5-C6-O7 1°; O5-C6-C8-C9 155°,6.0
4,O1-C2-O3-H12 0°; O1-C2-C4-O5 1°; C2-C4-O5-C6 70°; C4-O5-C6-O7 9°; O5-C6-C8-C9 83°,6.6
5,O1-C2-O3-H12 -3°; O1-C2-C4-O5 172°; C2-C4-O5-C6 -72°; C4-O5-C6-O7 -5°; O5-C6-C8-C9 -66°,8.3

O=C(O)C/C=C/[C@H]1C[C@H]1c1ccco1:

conformer,shape,energy above the lowest (kJ/mol)
1,O1-C2-O3-H15 0°; O1-C2-C4-C5 -11°; C2-C4-C5-C6 -127°; C5-C6-C7-C8 149°; C8-C9-C10-C11 -170°,0.0
2,O1-C2-O3-H15 0°; O1-C2-C4-C5 15°; C2-C4-C5-C6 126°; C5-C6-C7-C8 17°; C8-C9-C10-C11 -5°,0.2
3,O1-C2-O3-H15 2°; O1-C2-C4-C5 -86°; C2-C4-C5-C6 -118°; C5-C6-C7-C8 -119°; C8-C9-C10-C11 -15°,6.8
4,O1-C2-O3-H15 1°; O1-C2-C4-C5 -72°; C2-C4-C5-C6 -124°; C5-C6-C7-C8 12°; C8-C9-C10-C11 179°,7.2
5,O1-C2-O3-H15 -1°; O1-C2-C4-C5 -28°; C2-C4-C5-C6 -133°; C5-C6-C7-C8 -128°; C8-C9-C10-C11 -19°,7.3